Enthalpies of isomers, calculated (gas phase, 298.15 K, ±0.9 kJ/mol)

**C16H14OS**

isomer                           enthalpy above the lowest of these (kJ/mol)
C(/C=C\Oc1ccccc1)=C/C=C/c1cccs1  0.0
C(=C/C=C/c1cccs1)/C=C/Oc1ccccc1  1.2
C(/C=C\c1cccs1)=C/C=C/Oc1ccccc1  11.4
C(=C/C=C\c1cccs1)/C=C\Oc1ccccc1  12.6

**C7H14OS**

isomer                   enthalpy above the lowest of these (kJ/mol)
CC[C@@H]1C[C@H](O)CCS1   0.0
CC[C@@H]1C[C@@H](O)CCS1  5.0

**C10H18N2**

isomer                            enthalpy above the lowest of these (kJ/mol)
C1C[C@@H]2CN[C@H]3CCNC[C@@]23C1   0.0
C1C[C@@H]2CN[C@@H]3CCNC[C@@]23C1  12.8
C1C[C@@H]2CN[C@@H]3CCNC[C@]23C1   43.7
C1C[C@@H]2CN[C@H]3CCNC[C@]23C1    150.9

**C6H9F2NO**

isomer              enthalpy above the lowest of these (kJ/mol)
CCCC(=O)/N=C/C(F)F  0.0
CCCC(=O)/N=C\C(F)F  7.5